Reaction enthalpies from bond strengths (calculated, isolated molecules, 298.15 K, bond dissociation enthalpies in kJ/mol, machine-learned potential, ±2 kJ/mol):

CC(=O)c1ncccc1C(=O)O + bromine (BrBr) -> CC(=O)c1ncccc1Br + O=C(O)Br
Broken: C-C in CC(=O)c1ncccc1C(=O)O 430.2, Br-Br in bromine (BrBr) 192.5
Formed: C-Br in CC(=O)c1ncccc1Br 327.0, C-Br in O=C(O)Br 287.7
ΔH = 622.7 - 614.7 = 8.0 kJ/mol